## Enthalpies of isomers of C16H21N, calculated (isolated molecules, 298.15 K, ±0.3 kcal/mol)

isomer: relative enthalpy (kcal/mol)
CC(C)[C@@H]1CC[C@@H](c2ccccc2)[C@H](C#N)C1: 0.0
CC(C)[C@@H]1CC[C@H](c2ccccc2)[C@H](C#N)C1: 5.9